Calculated positions (Å), a relaxed molecule. Atoms in no particular order

18
C8H8FP
C 0.01 1.70 -2.01
C 2.01 1.18 -0.74
P -1.56 -2.47 2.81
C -0.94 -0.66 0.76
F 2.09 2.61 -2.60
C 1.26 0.37 0.10
C -0.72 0.88 -1.15
H -2.76 -2.31 2.10
H -2.01 -0.58 0.60
C -0.11 0.20 -0.09
H -1.78 0.77 -1.31
C 1.37 1.83 -1.78
H -0.45 2.22 -2.83
H 1.76 -0.12 0.93
C -0.50 -1.53 1.68
H 0.57 -1.64 1.85
H 3.07 1.32 -0.60
H -1.30 -3.76 2.29

Bonds of each atom but hydrogen, with their lengths:
C1: C7 1.39, C12 1.39, H13 1.07
C2: C6 1.39, C12 1.38, H17 1.08
P3: H8 1.40, C15 1.81, H18 1.41
C4: H9 1.08, C10 1.47, C15 1.34
F5: C12 1.34
C6: C2 1.39, C10 1.39, H14 1.09
C7: C1 1.39, C10 1.40, H11 1.08
C10: C4 1.47, C6 1.39, C7 1.40
C12: C1 1.39, C2 1.38, F5 1.34
C15: P3 1.81, C4 1.34, H16 1.09

Double bond: C4=C15
Aromatic bonds: C1:C7, C1:C12, C2:C6, C2:C12, C6:C10, C7:C10

SMILES: Fc1ccc(/C=C/P)cc1

Atoms in the order of the SMILES: F5, C12, C1, C7, C10, C4, C15, P3, C6, C2